Enthalpies of isomers of C9H19NOSi, computed (gas phase, 298.15 K, ±0.9 kJ/mol):

isomer,enthalpy above the lowest of these (kJ/mol)
CN(/C=C/[Si](C)(C)C)C[C@@H]1CO1,0.0
CN(/C=C\[Si](C)(C)C)C[C@@H]1CO1,20.9